**Binding of pairs of molecules, calculated (gas phase, best geometry found, against the relaxed molecules far apart, ±0.4 kJ/mol)**

pair             energy gained on contact (kJ/mol)
C=C=CCOC with O  23